**Calculated effects of one substituent (isolated molecules, 298.15 K, ±2 kJ/mol)**

**Bond dissociation enthalpy**

| substituent | molecule | product | bond dissociation enthalpy (kJ/mol) |
| --- | --- | --- | --- |
| ethyl | CCc1ccc(C(F)(F)F)cn1 | CCc1[c]cc(C(F)(F)F)cn1 + [H] | 474.3 |
| benzyl | FC(F)(F)c1ccc(Cc2ccccc2)nc1 | FC(F)(F)c1c[c]c(Cc2ccccc2)nc1 + [H] | 475.0 |
| aminomethyl | NCc1ccc(C(F)(F)F)cn1 | NCc1[c]cc(C(F)(F)F)cn1 + [H] | 475.7 |
| H | FC(F)(F)c1cccnc1 | FC(F)(F)c1c[c]cnc1 + [H] | 476.4 |
| acetamido | CC(=O)Nc1ccc(C(F)(F)F)cn1 | CC(=O)Nc1[c]cc(C(F)(F)F)cn1 + [H] | 479.6 |
| nitro | O=[N+]([O-])c1ccc(C(F)(F)F)cn1 | O=[N+]([O-])c1[c]cc(C(F)(F)F)cn1 + [H] | 485.1 |
| methylsulfonyl | CS(=O)(=O)c1ccc(C(F)(F)F)cn1 | CS(=O)(=O)c1[c]cc(C(F)(F)F)cn1 + [H] | 487.5 |
| carboxy | O=C(O)c1ccc(C(F)(F)F)cn1 | O=C(O)c1[c]cc(C(F)(F)F)cn1 + [H] | 487.6 |

| substituent | molecule | product | bond dissociation enthalpy (kJ/mol) |
| --- | --- | --- | --- |
| vinyl | C=Cc1cccc(CSC)c1 | C=Cc1cccc([CH]SC)c1 + [H] | 350.6 |
| H | CSCc1ccccc1 | CS[CH]c1ccccc1 + [H] | 350.7 |
| dihydroxyboryl | CSCc1cccc(B(O)O)c1 | CS[CH]c1cccc(B(O)O)c1 + [H] | 350.8 |
| acetyl | CSCc1cccc(C(C)=O)c1 | CS[CH]c1cccc(C(C)=O)c1 + [H] | 350.9 |
| dimethoxyphosphoryloxy | COP(=O)(OC)Oc1cccc(CSC)c1 | COP(=O)(OC)Oc1cccc([CH]SC)c1 + [H] | 351.3 |
| hydroxy | CSCc1cccc(O)c1 | CS[CH]c1cccc(O)c1 + [H] | 351.7 |
| nitroamino | CSCc1cccc(N[N+](=O)[O-])c1 | CS[CH]c1cccc(N[N+](=O)[O-])c1 + [H] | 351.7 |
| 4-aminophenyl | CSCc1cccc(-c2ccc(N)cc2)c1 | CS[CH]c1cccc(-c2ccc(N)cc2)c1 + [H] | 351.7 |

**Condensation of the acid with methylamine with CN**

| substituent | molecule | product | reaction enthalpy (kJ/mol) |
| --- | --- | --- | --- |
| fluoro | O=C(O)N(F)c1ccco1 | CNC(=O)N(F)c1ccco1 + O | -46.9 |
| trifluoromethoxy | O=C(O)N(OC(F)(F)F)c1ccco1 | CNC(=O)N(OC(F)(F)F)c1ccco1 + O | -42.7 |
| 2-oxopropyl | CC(=O)CN(C(=O)O)c1ccco1 | CNC(=O)N(CC(C)=O)c1ccco1 + O | -32.2 |
| hydroxymethyl | O=C(O)N(CO)c1ccco1 | CNC(=O)N(CO)c1ccco1 + O | -31.7 |
| carbamoyl | NC(=O)N(C(=O)O)c1ccco1 | CNC(=O)N(C(N)=O)c1ccco1 + O | -31.1 |
| 4-fluorophenyl | O=C(O)N(c1ccc(F)cc1)c1ccco1 | CNC(=O)N(c1ccc(F)cc1)c1ccco1 + O | -30.5 |
| H | O=C(O)Nc1ccco1 | CNC(=O)Nc1ccco1 + O | -16.3 |